## Isomers (calculated, isolated molecules, 298.15 K)

### C7H14O3S (±0.9 kJ/mol)

| isomer | enthalpy above the lowest of these (kJ/mol) |
| --- | --- |
| C=C(C)[C@H](O)[C@H](O)C[S@](C)=O | 8 |
| C=C(C)[C@H](O)[C@@H](O)C[S@@](C)=O | 6 |
| C=C(C)[C@H](O)[C@@H](O)C[S@](C)=O | 3 |
| C=C(C)[C@H](O)[C@H](O)C[S@@](C)=O | 0 |

### C10H6ClN5O3 (±1.2 kJ/mol)

| isomer | enthalpy above the lowest of these (kJ/mol) |
| --- | --- |
| N#C/C(=N/O[C@H](O)c1ccco1)c1nncnc1Cl | 2 |
| N#C/C(=N\O[C@H](O)c1ccco1)c1nncnc1Cl | 0 |

### C11H18 (±0.9 kJ/mol)

| isomer | enthalpy above the lowest of these (kJ/mol) |
| --- | --- |
| CC(C)[C@H]1C[C@H]1/C=C\C1CC1 | 8 |
| CC(C)[C@H]1C[C@@H]1/C=C/C1CC1 | 6 |
| CC(C)[C@H]1C[C@H]1/C=C/C1CC1 | 3 |
| CC(C)[C@H]1C[C@@H]1/C=C\C1CC1 | 0 |

### C6H11BO4 (±0.9 kJ/mol)

| isomer | enthalpy above the lowest of these (kJ/mol) |
| --- | --- |
| C=CO[C@H](/C=C\B(O)O)CO | 2 |
| C=CO[C@H](/C=C/B(O)O)CO | 0 |

### C7H12FNO (±1.9 kJ/mol)

| isomer | enthalpy above the lowest of these (kJ/mol) |
| --- | --- |
| C=C(C)CN(C=O)CCF | 143 |
| F[C@H]1C[C@@H]2CCCO[C@@H]2N1 | 92 |
| NC(=O)[C@H]1CCC[C@H](F)C1 | 0 |

### C14H12OS (±1.1 kJ/mol)

| isomer | enthalpy above the lowest of these (kJ/mol) |
| --- | --- |
| c1coc([C@@H]2C=C[C@H](c3cccs3)C=C2)c1 | 0 |
| c1coc([C@@H]2C=C[C@@H](c3cccs3)C=C2)c1 | 0 |